# Calculated heats of reaction (isolated molecules, 298.15 K, from a machine-learned potential, ±3 kJ/mol)

{"reaction": "CC(=O)C1COC(S(C)(=O)=O)C1 + CO (methanol) ⇌ COC(C)(O)C1COC(S(C)(=O)=O)C1", "type": "addition of methanol to the carbonyl group", "delta_h_kj_per_mol": -43}
{"reaction": "CC(=O)C1COC(S(C)(=O)=O)C1 + [H][H] (hydrogen) ⇌ CC(O)C1COC(S(C)(=O)=O)C1", "type": "hydrogenation of the C=O bond", "delta_h_kj_per_mol": -60}
{"reaction": "CC(=O)C1COC(S(C)(=O)=O)C1 + C (methane) ⇌ CC1COC(S(C)(=O)=O)C1 + CC=O (acetaldehyde)", "type": "exchange of groups with methane", "delta_h_kj_per_mol": 36}
{"reaction": "CC(=O)C1COC(S(C)(=O)=O)C1 + ClCl (chlorine) ⇌ CS(=O)(=O)C1CC(C(=O)CCl)CO1 + Cl (hydrogen chloride)", "type": "chlorination of a saturated carbon", "delta_h_kj_per_mol": -102}